## Conformers, computed (gas phase, atoms numbered as in the SMILES, hydrogens last, from a machine-learned potential, ±0.1 kcal/mol)

### COCCOC[Si](C)(C)C

conformer: shape, energy above the lowest (kcal/mol)
- 1: C1-O2-C3-C4 176°; O2-C3-C4-O5 -73°; C3-C4-O5-C6 176°; C4-O5-C6-Si7 180°; O5-C6-Si7-C8 -61°, 0.00
- 2: C1-O2-C3-C4 -78°; O2-C3-C4-O5 77°; C3-C4-O5-C6 -178°; C4-O5-C6-Si7 -178°; O5-C6-Si7-C8 62°, 0.07
- 3: C1-O2-C3-C4 -178°; O2-C3-C4-O5 71°; C3-C4-O5-C6 -91°; C4-O5-C6-Si7 177°; O5-C6-Si7-C8 -62°, 0.39
- 4: C1-O2-C3-C4 -179°; O2-C3-C4-O5 -178°; C3-C4-O5-C6 84°; C4-O5-C6-Si7 -180°; O5-C6-Si7-C8 180°, 1.04
- 5: C1-O2-C3-C4 84°; O2-C3-C4-O5 -180°; C3-C4-O5-C6 -179°; C4-O5-C6-Si7 180°; O5-C6-Si7-C8 60°, 1.17

### COCCOCc1ccc(F)cc1

- 1: C1-O2-C3-C4 180°; O2-C3-C4-O5 -78°; C3-C4-O5-C6 77°; C4-O5-C6-C7 63°; O5-C6-C7-C8 -114°, 0.00
- 2: C1-O2-C3-C4 166°; O2-C3-C4-O5 -80°; C3-C4-O5-C6 68°; C4-O5-C6-C7 -94°; O5-C6-C7-C8 -31°, 0.19
- 3: C1-O2-C3-C4 177°; O2-C3-C4-O5 179°; C3-C4-O5-C6 178°; C4-O5-C6-C7 -69°; O5-C6-C7-C8 129°, 0.31
- 4: C1-O2-C3-C4 176°; O2-C3-C4-O5 -71°; C3-C4-O5-C6 177°; C4-O5-C6-C7 69°; O5-C6-C7-C8 -130°, 0.46
- 5: C1-O2-C3-C4 -180°; O2-C3-C4-O5 180°; C3-C4-O5-C6 -180°; C4-O5-C6-C7 -179°; O5-C6-C7-C8 -138°, 0.84

### COCCOCc1ccc(N)cc1

- 1: C1-O2-C3-C4 -180°; O2-C3-C4-O5 -76°; C3-C4-O5-C6 81°; C4-O5-C6-C7 62°; O5-C6-C7-C8 65°, 0.00
- 2: C1-O2-C3-C4 -177°; O2-C3-C4-O5 -178°; C3-C4-O5-C6 -177°; C4-O5-C6-C7 68°; O5-C6-C7-C8 -126°, 0.08
- 3: C1-O2-C3-C4 -175°; O2-C3-C4-O5 72°; C3-C4-O5-C6 -177°; C4-O5-C6-C7 -68°; O5-C6-C7-C8 -52°, 0.22
- 4: C1-O2-C3-C4 -72°; O2-C3-C4-O5 83°; C3-C4-O5-C6 -178°; C4-O5-C6-C7 70°; O5-C6-C7-C8 -115°, 0.45
- 5: C1-O2-C3-C4 -72°; O2-C3-C4-O5 -67°; C3-C4-O5-C6 165°; C4-O5-C6-C7 -70°; O5-C6-C7-C8 139°, 0.53

### COCNC(C)=O

- 1: C1-O2-C3-N4 -70°; O2-C3-N4-C5 100°; C3-N4-C5-C6 -177°, 0.00
- 2: C1-O2-C3-N4 -66°; O2-C3-N4-C5 -69°; C3-N4-C5-C6 -13°, 1.75
- 3: C1-O2-C3-N4 69°; O2-C3-N4-C5 -103°; C3-N4-C5-C6 -12°, 2.46
- 4: C1-O2-C3-N4 -179°; O2-C3-N4-C5 -74°; C3-N4-C5-C6 -16°, 2.57
- 5: C1-O2-C3-N4 -180°; O2-C3-N4-C5 179°; C3-N4-C5-C6 179°, 3.34

### COCOC(C)=O

- 1: C1-O2-C3-O4 71°; O2-C3-O4-C5 -180°; C3-O4-C5-C6 -179°, 0.00
- 2: C1-O2-C3-O4 -171°; O2-C3-O4-C5 82°; C3-O4-C5-C6 -174°, 1.69
- 3: C1-O2-C3-O4 180°; O2-C3-O4-C5 180°; C3-O4-C5-C6 180°, 2.85
- 4: C1-O2-C3-O4 -66°; O2-C3-O4-C5 -74°; C3-O4-C5-C6 -9°, 4.13
- 5: C1-O2-C3-O4 -66°; O2-C3-O4-C5 -178°; C3-O4-C5-C6 5°, 7.21

### COCOC(F)(F)F

- 1: C1-O2-C3-O4 65°; O2-C3-O4-C5 78°; C3-O4-C5-F6 -66°, 0.00
- 2: C1-O2-C3-O4 -72°; O2-C3-O4-C5 130°; C3-O4-C5-F6 60°, 0.62
- 3: C1-O2-C3-O4 176°; O2-C3-O4-C5 93°; C3-O4-C5-F6 65°, 3.46
- 4: C1-O2-C3-O4 -180°; O2-C3-O4-C5 180°; C3-O4-C5-F6 60°, 4.82